# Computed bond dissociation enthalpy by substituent (isolated molecules, 298.15 K, machine-learned potential, ±2 kJ/mol)

substituent: molecule, product, bond dissociation enthalpy (kJ/mol)
methyl: CC(=O)OCC(=O)Nc1cccc(C)c1, CC(=O)OCC([NH])=O + Cc1c[c]ccc1, 466.3
isopropyl: CC(=O)OCC(=O)Nc1cccc(C(C)C)c1, CC(=O)OCC([NH])=O + CC(C)c1c[c]ccc1, 467.3
acetyl: CC(=O)OCC(=O)Nc1cccc(C(C)=O)c1, CC(=O)OCC([NH])=O + CC(=O)c1c[c]ccc1, 468.7
trifluoromethyl: CC(=O)OCC(=O)Nc1cccc(C(F)(F)F)c1, CC(=O)OCC([NH])=O + FC(F)(F)c1c[c]ccc1, 468.8
carboxy: CC(=O)OCC(=O)Nc1cccc(C(=O)O)c1, CC(=O)OCC([NH])=O + O=C(O)c1c[c]ccc1, 469.2
dimethylamino: CC(=O)OCC(=O)Nc1cccc(N(C)C)c1, CC(=O)OCC([NH])=O + CN(C)c1c[c]ccc1, 469.3
hydroxy: CC(=O)OCC(=O)Nc1cccc(O)c1, CC(=O)OCC([NH])=O + Oc1c[c]ccc1, 469.8
acetamido: CC(=O)Nc1cccc(NC(=O)COC(C)=O)c1, CC(=O)Nc1c[c]ccc1 + CC(=O)OCC([NH])=O, 470.7

methyl: CCCCCC(F)(F)F, [CH2]CCC + [CH2]C(F)(F)F, 389.6
methylsulfonyl: CS(=O)(=O)CCCCC(F)(F)F, [CH2]CCS(C)(=O)=O + [CH2]C(F)(F)F, 389.7
dimethoxyphosphoryl: COP(=O)(CCCCC(F)(F)F)OC, [CH2]CCP(=O)(OC)OC + [CH2]C(F)(F)F, 389.7
H: CCCCC(F)(F)F, [CH2]CC + [CH2]C(F)(F)F, 389.7
carboxy: O=C(O)CCCCC(F)(F)F, [CH2]CCC(=O)O + [CH2]C(F)(F)F, 389.8
ethyl: CCCCCCC(F)(F)F, [CH2]CCCC + [CH2]C(F)(F)F, 389.8
acetyl: CC(=O)CCCCC(F)(F)F, [CH2]CCC(C)=O + [CH2]C(F)(F)F, 390.1
hydroxymethyl: OCCCCCC(F)(F)F, [CH2]CCCO + [CH2]C(F)(F)F, 390.8

dimethylamino: CC#Cc1ccc(N(C)C)cc1, CC#Cc1c[c]c(N(C)C)cc1 + [H], 465.4
cyclobutyl: CC#Cc1ccc(C2CCC2)cc1, CC#Cc1c[c]c(C2CCC2)cc1 + [H], 468.8
cyclopropyl: CC#Cc1ccc(C2CC2)cc1, CC#Cc1c[c]c(C2CC2)cc1 + [H], 469.0
methyl: CC#Cc1ccc(C)cc1, CC#Cc1c[c]c(C)cc1 + [H], 471.0
amino: CC#Cc1ccc(N)cc1, CC#Cc1c[c]c(N)cc1 + [H], 473.7
methylsulfonyl: CC#Cc1ccc(S(C)(=O)=O)cc1, CC#Cc1c[c]c(S(C)(=O)=O)cc1 + [H], 478.9
carboxy: CC#Cc1ccc(C(=O)O)cc1, CC#Cc1c[c]c(C(=O)O)cc1 + [H], 481.0